Bond lengths and angles, calculated (gas phase, atoms numbered as in the SMILES, hydrogens last)

**N[C@H]1C=CCC[C@H]1c1ccc(C(F)(F)F)cc1**

bond: length (Å)
N1-C2: 1.459
C2-C3: 1.503
C3=C4: 1.335
C4-C5: 1.501
C5-C6: 1.523
C6-C7: 1.524
C7-C8: 1.506
C8:C9: 1.395
C9:C10: 1.391
C10:C11: 1.389
C11-C12: 1.498
C12-F13: 1.338
C12-F14: 1.338
C12-F15: 1.342
C11:C16: 1.391
C16:C17: 1.387
C7-C2: 1.550
C17:C8: 1.397
N1-H18: 1.012
N1-H19: 1.012
C2-H20: 1.094
C3-H21: 1.082
C4-H22: 1.083
C5-H23: 1.095
C5-H24: 1.091
C6-H25: 1.094
C6-H26: 1.091
C7-H27: 1.096
C9-H28: 1.081
C10-H29: 1.080
C16-H30: 1.080
C17-H31: 1.083

angle: value (degrees)
N1-C2-C3: 108.3
N1-C2-C7: 116.2
C3-C2-C7: 110.3
C2-C3-C4: 123.7
C3-C4-C5: 123.5
C4-C5-C6: 111.5
C5-C6-C7: 109.6
C6-C7-C8: 114.9
C6-C7-C2: 109.9
C8-C7-C2: 110.8
C7-C8-C9: 122.4
C7-C8-C17: 119.3
C9-C8-C17: 118.2
C8-C9-C10: 121.0

**N[C@H]1C=CCC[C@@H]1c1ccc(C(F)(F)F)cc1**

bond: length (Å)
N1-C2: 1.460
C2-C3: 1.503
C3=C4: 1.334
C4-C5: 1.501
C5-C6: 1.524
C6-C7: 1.530
C7-C8: 1.506
C8:C9: 1.398
C9:C10: 1.387
C10:C11: 1.391
C11-C12: 1.498
C12-F13: 1.338
C12-F14: 1.342
C12-F15: 1.337
C11:C16: 1.389
C16:C17: 1.390
C7-C2: 1.539
C17:C8: 1.394
N1-H18: 1.013
N1-H19: 1.013
C2-H20: 1.096
C3-H21: 1.083
C4-H22: 1.083
C5-H23: 1.095
C5-H24: 1.091
C6-H25: 1.091
C6-H26: 1.093
C7-H27: 1.096
C9-H28: 1.082
C10-H29: 1.080
C16-H30: 1.080
C17-H31: 1.082

angle: value (degrees)
N1-C2-C3: 108.6
N1-C2-C7: 114.7
C3-C2-C7: 110.5
C2-C3-C4: 124.0
C3-C4-C5: 123.3
C4-C5-C6: 111.6
C5-C6-C7: 110.6
C6-C7-C8: 112.3
C6-C7-C2: 109.7
C8-C7-C2: 111.7
C7-C8-C9: 120.9
C7-C8-C17: 120.8
C9-C8-C17: 118.3
C8-C9-C10: 121.0